# Bond dissociation enthalpies of CC(N)=C=O (computed, isolated molecules, 298.15 K, ±1.7 kJ/mol)

bond: radicals formed; bond dissociation enthalpy (kJ/mol)
C-N: C[C]=C=O + [NH2]; 344
N-H: CC([NH])=C=O + [H]; 335
C-H: [CH2]C(N)=C=O + [H]; 330
C-C: [CH3] + N[C]=C=O; 315